# Computed electron affinities of radicals (isolated molecules, 298.15 K, machine-learned potential, ±0.5 kcal/mol)

radical: anion | electron affinity (kcal/mol)
C#CC[C](C)C#N: C#CC[C-](C)C#N | 33.2
CO[C]1C(=O)NC(=O)C1c1ccncc1: CO[C-]1C(=O)NC(=O)C1c1ccncc1 | 48.0
[O]CCC1COOC1: [O-]CCC1COOC1 | 52.3
COC1[C](c2ccncc2)C(=O)NC1=O: COC1C(=O)NC(=O)[C-]1c1ccncc1 | 68.9
[C]#CCC(C)C#N: [C-]#CCC(C)C#N | 78.0
COC1C(=O)[N]C(=O)C1c1ccncc1: COC1C(=O)[N-]C(=O)C1c1ccncc1 | 95.3